## Bond lengths and angles of c1ccc(Cc2ccc(CNc3cocn3)cc2)cc1, calculated (gas phase, atoms numbered as in the SMILES, hydrogens last)

bond: length (Å)
- C1:C2: 1.393
- C2:C3: 1.388
- C3:C4: 1.397
- C4-C5: 1.508
- C5-C6: 1.511
- C6:C7: 1.395
- C7:C8: 1.388
- C8:C9: 1.394
- C9-C10: 1.511
- C10-N11: 1.450
- N11-C12: 1.382
- C12:C13: 1.358
- C13:O14: 1.381
- O14:C15: 1.339
- C15:N16: 1.291
- C9:C17: 1.391
- C17:C18: 1.392
- C4:C19: 1.392
- C19:C20: 1.393
- C20:C1: 1.389
- C18:C6: 1.393
- N16:C12: 1.388
- C1-H21: 1.081
- C2-H22: 1.081
- C3-H23: 1.083
- C5-H24: 1.092
- C5-H25: 1.092
- C7-H26: 1.083
- C8-H27: 1.083
- C10-H28: 1.097
- C10-H29: 1.091
- N11-H30: 1.007
- C13-H31: 1.072
- C15-H32: 1.075
- C17-H33: 1.081
- C18-H34: 1.083
- C19-H35: 1.083
- C20-H36: 1.081

angle: value (degrees)
- C2-C1-C20: 119.6
- C1-C2-C3: 120.2
- C2-C3-C4: 120.7
- C3-C4-C5: 120.2
- C3-C4-C19: 118.7
- C5-C4-C19: 121.1
- C4-C5-C6: 113.1
- C5-C6-C7: 120.5
- C5-C6-C18: 121.1
- C7-C6-C18: 118.3
- C6-C7-C8: 120.6
- C7-C8-C9: 120.8
- C8-C9-C10: 119.9
- C8-C9-C17: 118.7